**Calculated conformers of C=C[C@@H](N/C=C\[SiH3])c1ccc(C(F)(F)F)cc1 (isolated molecules, atoms numbered as in the SMILES, hydrogens last, ±0.4 kJ/mol)**

| conformer | shape | energy above the lowest (kJ/mol) |
| --- | --- | --- |
| 1 | C1-C2-C3-N4 -124°; C2-C3-N4-C5 -170°; C3-N4-C5-C6 -151°; C2-C3-C8-C9 86°; C10-C11-C12-F13 121° | 0.00 |
| 2 | C1-C2-C3-N4 119°; C2-C3-N4-C5 -175°; C3-N4-C5-C6 153°; C2-C3-C8-C9 93°; C10-C11-C12-F13 89° | 0.81 |
| 3 | C1-C2-C3-N4 119°; C2-C3-N4-C5 -175°; C3-N4-C5-C6 153°; C2-C3-C8-C9 93°; C10-C11-C12-F13 159° | 0.92 |
| 4 | C1-C2-C3-N4 123°; C2-C3-N4-C5 -62°; C3-N4-C5-C6 -152°; C2-C3-C8-C9 98°; C10-C11-C12-F13 85° | 1.73 |